Bonds broken and formed, calculated (isolated molecules, 298.15 K, bond dissociation enthalpies in kJ/mol, machine-learned potential, ±2 kJ/mol)

C#Cc1cocc1N + CCl → CN + C#Cc1cocc1Cl; broken N-C in C#Cc1cocc1N 457.4, C-Cl in CCl 349.7; formed N-C in CN 352.4, C-Cl in C#Cc1cocc1Cl 423.2; ΔH 807.1 - 775.6 = 31.5 kJ/mol